Calculated vibrations (gas phase, harmonic):

O=C(/C=C\c1ccc(Cl)cc1)OCO, C10H9ClO3

Vibrational wavenumbers, cm⁻¹: 13, 28, 76, 87, 122, 148, 197, 245, 263, 323, 340, 390, 410, 428, 500, 510, 553, 629, 638, 674, 690, 752, 770, 820, 834, 849, 869, 941, 971, 996, 1010, 1020, 1036, 1074, 1122, 1129, 1134, 1200, 1209, 1220, 1283, 1311, 1324, 1360, 1417, 1435, 1454, 1483, 1521, 1531, 1606, 1639, 1674, 1752, 3076, 3138, 3178, 3181, 3198, 3209, 3215, 3255, 3806
Zero-point energy: 456 kJ/mol
Entropy at 298.15 K (vibrations below 60 cm^-1 counted as 60): 475.2 J/(mol K)
Rotational constants (GHz): 1.743, 0.219, 0.197

O=C(/C=C/c1ccc(Cl)cc1)OC[N+](=O)[O-], C10H8ClNO4

Vibrational wavenumbers, cm⁻¹: 21, 26, 42, 57, 74, 96, 135, 176, 196, 227, 314, 330, 355, 359, 413, 420, 486, 502, 557, 573, 643, 673, 690, 719, 740, 762, 837, 840, 847, 883, 918, 956, 967, 984, 1015, 1034, 1110, 1121, 1124, 1143, 1189, 1200, 1227, 1302, 1306, 1325, 1339, 1351, 1386, 1412, 1438, 1474, 1532, 1613, 1642, 1643, 1690, 1803, 3124, 3163, 3186, 3195, 3205, 3214, 3216, 3218
Zero-point energy: 447 kJ/mol
Entropy at 298.15 K (vibrations below 60 cm^-1 counted as 60): 516.0 J/(mol K)
Rotational constants (GHz): 2.088, 0.129, 0.127

O=C(/C=C\c1ccc(F)cc1)OCBr, C10H8BrFO2

Vibrational wavenumbers, cm⁻¹: 14, 15, 59, 67, 118, 135, 187, 249, 280, 326, 389, 409, 420, 438, 488, 517, 602, 648, 658, 693, 714, 757, 768, 827, 837, 851, 870, 922, 966, 985, 1002, 1019, 1035, 1072, 1122, 1159, 1188, 1202, 1273, 1286, 1291, 1330, 1333, 1362, 1443, 1471, 1485, 1551, 1630, 1652, 1674, 1791, 3131, 3139, 3183, 3201, 3214, 3220, 3220, 3260
Zero-point energy: 420 kJ/mol
Entropy at 298.15 K (vibrations below 60 cm^-1 counted as 60): 483.2 J/(mol K)
Rotational constants (GHz): 1.394, 0.164, 0.152

O=C(/C=C/c1ccc(F)cc1)OCC(F)F, C11H9F3O2

Vibrational wavenumbers, cm⁻¹: 22, 29, 47, 60, 76, 101, 134, 205, 210, 243, 267, 338, 380, 396, 421, 439, 482, 516, 520, 534, 595, 646, 702, 731, 756, 797, 828, 849, 866, 884, 916, 961, 968, 979, 1016, 1033, 1078, 1114, 1124, 1148, 1162, 1179, 1205, 1227, 1275, 1306, 1316, 1324, 1342, 1352, 1372, 1410, 1448, 1458, 1481, 1553, 1636, 1655, 1691, 1776, 3097, 3133, 3162, 3168, 3188, 3196, 3212, 3220, 3221
Zero-point energy: 480 kJ/mol
Entropy at 298.15 K (vibrations below 60 cm^-1 counted as 60): 512.5 J/(mol K)
Rotational constants (GHz): 2.092, 0.144, 0.139

O=C(/C=C/c1ccc(F)cc1)OCCCl, C11H10ClFO2

Vibrational wavenumbers, cm⁻¹: 20, 27, 47, 71, 86, 103, 140, 203, 204, 224, 283, 329, 378, 392, 421, 431, 515, 520, 536, 646, 701, 719, 754, 782, 798, 811, 827, 848, 867, 885, 958, 960, 978, 1014, 1032, 1047, 1076, 1091, 1114, 1179, 1196, 1225, 1244, 1275, 1290, 1311, 1323, 1333, 1342, 1356, 1418, 1448, 1496, 1502, 1553, 1636, 1655, 1692, 1777, 3094, 3105, 3154, 3162, 3179, 3188, 3196, 3210, 3219, 3220
Zero-point energy: 495 kJ/mol
Entropy at 298.15 K (vibrations below 60 cm^-1 counted as 60): 506.6 J/(mol K)
Rotational constants (GHz): 2.703, 0.131, 0.128

O=C(/C=C/c1ccc(F)cc1)OCCO, C11H11FO3

Vibrational wavenumbers, cm⁻¹: 23, 33, 62, 65, 76, 152, 154, 206, 223, 248, 312, 367, 386, 412, 421, 476, 515, 522, 529, 559, 646, 704, 723, 758, 788, 828, 834, 849, 877, 887, 954, 960, 978, 979, 1016, 1032, 1071, 1105, 1115, 1134, 1179, 1212, 1232, 1256, 1275, 1311, 1313, 1323, 1343, 1357, 1396, 1414, 1448, 1472, 1488, 1507, 1553, 1636, 1655, 1691, 1753, 3004, 3074, 3090, 3145, 3162, 3188, 3196, 3212, 3219, 3220, 3743
Zero-point energy: 533 kJ/mol
Entropy at 298.15 K (vibrations below 60 cm^-1 counted as 60): 498.6 J/(mol K)
Rotational constants (GHz): 2.459, 0.179, 0.171